Conformers, computed (gas phase, atoms numbered as in the SMILES, hydrogens last, machine-learned potential, ±0.4 kJ/mol)

C[C@@H](c1cc(N)cnn1)[C@@H]1CCC[C@H](Cl)C1

conformer,shape,relative energy (kJ/mol)
1,C1-C2-C3-C4 -135°; C4-C5-N6-H22 -160°; C1-C2-C10-C11 -61°; C2 on C10 equatorial; Cl15 on C14 equatorial,0.0
2,C1-C2-C3-C4 59°; C4-C5-N6-H22 -23°; C1-C2-C10-C11 178°; C2 on C10 equatorial; Cl15 on C14 equatorial,0.1
3,C1-C2-C3-C4 21°; C4-C5-N6-H22 161°; C1-C2-C10-C11 64°; C2 on C10 equatorial; Cl15 on C14 equatorial,0.7
4,C1-C2-C3-C4 44°; C4-C5-N6-H22 -23°; C1-C2-C10-C11 -64°; C2 on C10 equatorial; Cl15 on C14 equatorial,3.9
5,C1-C2-C3-C4 44°; C4-C5-N6-H22 160°; C1-C2-C10-C11 -62°; C2 on C10 equatorial; Cl15 on C14 equatorial,4.1

C[C@@H](c1cc(N)cnn1)[C@H]1CCC[C@H](Cl)C1

conformer,shape,relative energy (kJ/mol)
1,C1-C2-C3-C4 64°; C4-C5-N6-H22 23°; C1-C2-C10-C11 57°; C2 on C10 equatorial; Cl15 on C14 axial,0.0
2,C1-C2-C3-C4 -130°; C4-C5-N6-H22 -23°; C1-C2-C10-C11 175°; C2 on C10 equatorial; Cl15 on C14 axial,3.0
3,C1-C2-C3-C4 -115°; C4-C5-N6-H22 -160°; C1-C2-C10-C11 57°; C2 on C10 equatorial; Cl15 on C14 axial,4.6
4,C1-C2-C3-C4 -149°; C4-C5-N6-H22 -160°; C1-C2-C10-C11 -56°; C2 on C10 equatorial; Cl15 on C14 axial,4.8
5,C1-C2-C3-C4 40°; C4-C5-N6-H22 -160°; C1-C2-C10-C11 168°; C2 on C10 equatorial; Cl15 on C14 axial,5.3

CCCCN(C)C

conformer,shape,relative energy (kJ/mol)
1,C1-C2-C3-C4 -176°; C2-C3-C4-N5 -57°; C3-C4-N5-C6 -67°,0.0
2,C1-C2-C3-C4 59°; C2-C3-C4-N5 54°; C3-C4-N5-C6 -172°,0.4
3,C1-C2-C3-C4 -180°; C2-C3-C4-N5 174°; C3-C4-N5-C6 -171°,0.8
4,C1-C2-C3-C4 65°; C2-C3-C4-N5 170°; C3-C4-N5-C6 -171°,3.6
5,C1-C2-C3-C4 -82°; C2-C3-C4-N5 62°; C3-C4-N5-C6 -171°,5.5